Calculated conformers (isolated molecules, atoms numbered as in the SMILES, hydrogens last, machine-learned potential, ±0.004 eV)

N#CCC(=O)NCC(=O)O

conformer	shape	relative energy (eV)
1	C2-C3-C4-O5 178°; C3-C4-N6-C7 -180°; C4-N6-C7-C8 180°; N6-C7-C8-O9 0°; C7-C8-O10-H16 180°	0.000
2	C2-C3-C4-O5 -178°; C3-C4-N6-C7 171°; C4-N6-C7-C8 -76°; N6-C7-C8-O9 -6°; C7-C8-O10-H16 180°	0.017
3	C2-C3-C4-O5 177°; C3-C4-N6-C7 176°; C4-N6-C7-C8 -128°; N6-C7-C8-O9 173°; C7-C8-O10-H16 -178°	0.099
4	C2-C3-C4-O5 -23°; C3-C4-N6-C7 163°; C4-N6-C7-C8 -76°; N6-C7-C8-O9 -7°; C7-C8-O10-H16 180°	0.154

C#CC[C@H]1N[C@@H]1SC

conformer	shape	relative energy (eV)
1	C2-C3-C4-N5 -37°; N5-C6-S7-C8 70°	0.000
2	C2-C3-C4-N5 -40°; N5-C6-S7-C8 -159°	0.053
3	C2-C3-C4-N5 -162°; N5-C6-S7-C8 68°	0.073
4	C2-C3-C4-N5 76°; N5-C6-S7-C8 68°	0.074
5	C2-C3-C4-N5 -160°; N5-C6-S7-C8 -150°	0.094